Enthalpies of isomers (computed, gas phase, 298.15 K)

C7H9NO2 (±0.8 kJ/mol)

isomer               enthalpy above the lowest of these (kJ/mol)
C#CC/C(CC(=O)O)=N\C  0
C#CC/C(CC(=O)O)=N/C  5

C12H15NO2 (±1 kJ/mol)

isomer                                enthalpy above the lowest of these (kJ/mol)
CN(C)[C@@H]1C[C@H](c2ccccc2)C(=O)O1   1
CN(C)[C@@H]1C[C@@H](c2ccccc2)C(=O)O1  0

C3H7NOSSi (±1.4 kJ/mol)

isomer                       enthalpy above the lowest of these (kJ/mol)
N#C[C@@](O)([SiH3])CS        0
O=C1N[C@@H]([SiH3])[C@@H]1S  0

C18H21NO2S (±4 kJ/mol)

isomer                                            enthalpy above the lowest of these (kJ/mol)
O=C(NC#C[C@@H]1CC[C@@H]2COCS[C@H]2CC1)c1ccccc1    229
O=[N+]([O-])[C@@H]1CSCCC[C@H](Cc2ccc3ccccc3c2)C1  269
CC[C@@H]1CCCSC[C@H]1OC(=O)c1cccc2ncccc12          0

C12H20O2 (±1 kJ/mol)

isomer                                enthalpy above the lowest of these (kJ/mol)
CC(=O)C[C@@H]1CC[C@H](C(C)(C)C)C1=O   7
CC(=O)C[C@@H]1CC[C@@H](C(C)(C)C)C1=O  0

C3H4Cl2S (±1.2 kJ/mol)

isomer                 enthalpy above the lowest of these (kJ/mol)
S=C(Cl)CCCl            0
Cl[C@@H]1C[C@H](Cl)S1  14

C6H7NO3 (±1.9 kJ/mol)

isomer                      enthalpy above the lowest of these (kJ/mol)
C=CCC(=O)C(=O)C(N)=O        4
COC(=O)[C@@H]1C=C1C(N)=O    99
CC(=O)NC=C=CC(=O)O          0
CC(=O)O[C@@H]1O[C@@H]1CC#N  41

C13H19FSi (±1 kJ/mol)

isomer                                  enthalpy above the lowest of these (kJ/mol)
C[Si](C)(C)[C@@H]1CC[C@@H]1c1ccc(F)cc1  4
C[Si](C)(C)[C@@H]1CC[C@H]1c1ccc(F)cc1   0